**Calculated effects of one substituent (isolated molecules, 298.15 K, from a machine-learned potential, ±0.5 kcal/mol)**

Bond dissociation enthalpy:

{"substituent": "2-thienyl", "molecule": "C1=CC=CC(c2cccs2)C=C1", "product": "[C]1=CC=CC=CC1c1cccs1 + [H]", "bond_dissociation_enthalpy_kcal_per_mol": 110.2}
{"substituent": "4-fluorophenyl", "molecule": "Fc1ccc(C2C=CC=CC=C2)cc1", "product": "Fc1ccc(C2[C]=CC=CC=C2)cc1 + [H]", "bond_dissociation_enthalpy_kcal_per_mol": 107.3}
{"substituent": "2-hydroxyethyl", "molecule": "OCCC1C=CC=CC=C1", "product": "OCCC1[C]=CC=CC=C1 + [H]", "bond_dissociation_enthalpy_kcal_per_mol": 108.6}
{"substituent": "dihydroxyboryl", "molecule": "OB(O)C1C=CC=CC=C1", "product": "OB(O)C1[C]=CC=CC=C1 + [H]", "bond_dissociation_enthalpy_kcal_per_mol": 108.0}
{"substituent": "trimethylsilyl", "molecule": "C[Si](C)(C)C1C=CC=CC=C1", "product": "C[Si](C)(C)C1[C]=CC=CC=C1 + [H]", "bond_dissociation_enthalpy_kcal_per_mol": 106.5}
{"substituent": "difluoromethyl", "molecule": "FC(F)C1C=CC=CC=C1", "product": "FC(F)C1[C]=CC=CC=C1 + [H]", "bond_dissociation_enthalpy_kcal_per_mol": 110.2}
{"substituent": "4-nitrophenyl", "molecule": "O=[N+]([O-])c1ccc(C2C=CC=CC=C2)cc1", "product": "O=[N+]([O-])c1ccc(C2[C]=CC=CC=C2)cc1 + [H]", "bond_dissociation_enthalpy_kcal_per_mol": 109.9}
{"substituent": "acetamido", "molecule": "CC(=O)NC1C=CC=CC=C1", "product": "CC(=O)NC1[C]=CC=CC=C1 + [H]", "bond_dissociation_enthalpy_kcal_per_mol": 109.4}

{"substituent": "acetyl", "molecule": "CC(=O)c1ccnc(C(C)=O)c1", "product": "CC(=O)c1[c]cnc(C(C)=O)c1 + [H]", "bond_dissociation_enthalpy_kcal_per_mol": 114.0}
{"substituent": "ethynyl", "molecule": "C#Cc1cc(C(C)=O)ccn1", "product": "C#Cc1cc(C(C)=O)[c]cn1 + [H]", "bond_dissociation_enthalpy_kcal_per_mol": 113.2}
{"substituent": "bromo", "molecule": "CC(=O)c1ccnc(Br)c1", "product": "CC(=O)c1[c]cnc(Br)c1 + [H]", "bond_dissociation_enthalpy_kcal_per_mol": 113.7}
{"substituent": "H", "molecule": "CC(=O)c1ccncc1", "product": "CC(=O)c1[c]cncc1 + [H]", "bond_dissociation_enthalpy_kcal_per_mol": 112.4}
{"substituent": "methoxy", "molecule": "COc1cc(C(C)=O)ccn1", "product": "COc1cc(C(C)=O)[c]cn1 + [H]", "bond_dissociation_enthalpy_kcal_per_mol": 114.4}
{"substituent": "nitro", "molecule": "CC(=O)c1ccnc([N+](=O)[O-])c1", "product": "CC(=O)c1[c]cnc([N+](=O)[O-])c1 + [H]", "bond_dissociation_enthalpy_kcal_per_mol": 114.4}
{"substituent": "fluoro", "molecule": "CC(=O)c1ccnc(F)c1", "product": "CC(=O)c1[c]cnc(F)c1 + [H]", "bond_dissociation_enthalpy_kcal_per_mol": 114.2}
{"substituent": "formyl", "molecule": "CC(=O)c1ccnc(C=O)c1", "product": "CC(=O)c1[c]cnc(C=O)c1 + [H]", "bond_dissociation_enthalpy_kcal_per_mol": 113.9}

Hydrolysis of the C(=O)-N bond with O:

{"substituent": "phenyl", "molecule": "CSCNC(=O)OCc1ccccc1", "product": "CSCN + O=C(O)OCc1ccccc1", "reaction_enthalpy_kcal_per_mol": 9.1}
{"substituent": "nitro", "molecule": "CSCNC(=O)OC[N+](=O)[O-]", "product": "CSCN + O=C(O)OC[N+](=O)[O-]", "reaction_enthalpy_kcal_per_mol": 10.9}
{"substituent": "fluoro", "molecule": "CSCNC(=O)OCF", "product": "CSCN + O=C(O)OCF", "reaction_enthalpy_kcal_per_mol": 9.0}
{"substituent": "acetyl", "molecule": "CSCNC(=O)OCC(C)=O", "product": "CC(=O)COC(=O)O + CSCN", "reaction_enthalpy_kcal_per_mol": 10.1}
{"substituent": "hydroxymethyl", "molecule": "CSCNC(=O)OCCO", "product": "CSCN + O=C(O)OCCO", "reaction_enthalpy_kcal_per_mol": 9.0}
{"substituent": "vinyl", "molecule": "C=CCOC(=O)NCSC", "product": "C=CCOC(=O)O + CSCN", "reaction_enthalpy_kcal_per_mol": 8.1}
{"substituent": "methoxy", "molecule": "COCOC(=O)NCSC", "product": "COCOC(=O)O + CSCN", "reaction_enthalpy_kcal_per_mol": 8.2}
{"substituent": "carboxy", "molecule": "CSCNC(=O)OCC(=O)O", "product": "CSCN + O=C(O)COC(=O)O", "reaction_enthalpy_kcal_per_mol": 10.1}